## Calculated bond dissociation enthalpy by substituent (gas phase, 298.15 K, machine-learned potential, ±0.5 kcal/mol)

substituent: molecule, product, bond dissociation enthalpy (kcal/mol)
H: CS(=O)(=O)c1ccc2cc[nH]c2c1, CS(=O)(=O)c1[c]cc2cc[nH]c2c1 + [H], 114.6
cyano: CS(=O)(=O)c1ccc2c(C#N)c[nH]c2c1, CS(=O)(=O)c1[c]cc2c(C#N)c[nH]c2c1 + [H], 114.9
trifluoromethyl: CS(=O)(=O)c1ccc2c(C(F)(F)F)c[nH]c2c1, CS(=O)(=O)c1[c]cc2c(C(F)(F)F)c[nH]c2c1 + [H], 114.8
chloro: CS(=O)(=O)c1ccc2c(Cl)c[nH]c2c1, CS(=O)(=O)c1[c]cc2c(Cl)c[nH]c2c1 + [H], 114.8
cyclopropyl: CS(=O)(=O)c1ccc2c(C3CC3)c[nH]c2c1, CS(=O)(=O)c1[c]cc2c(C3CC3)c[nH]c2c1 + [H], 114.6
amino: CS(=O)(=O)c1ccc2c(N)c[nH]c2c1, CS(=O)(=O)c1[c]cc2c(N)c[nH]c2c1 + [H], 114.7
carboxy: CS(=O)(=O)c1ccc2c(C(=O)O)c[nH]c2c1, CS(=O)(=O)c1[c]cc2c(C(=O)O)c[nH]c2c1 + [H], 114.5
nitro: CS(=O)(=O)c1ccc2c([N+](=O)[O-])c[nH]c2c1, CS(=O)(=O)c1[c]cc2c([N+](=O)[O-])c[nH]c2c1 + [H], 114.7

propynyl: C=CC(C=O)OC(=O)CC#CC, C=CC(C=O)OC(=O)[CH]C#CC + [H], 84.6
hydroxymethyl: C=CC(C=O)OC(=O)CCO, C=CC(C=O)OC(=O)[CH]CO + [H], 96.4
H: C=CC(C=O)OC(C)=O, [CH2]C(=O)OC(C=C)C=O + [H], 98.8
4-aminophenyl: C=CC(C=O)OC(=O)Cc1ccc(N)cc1, C=CC(C=O)OC(=O)[CH]c1ccc(N)cc1 + [H], 83.2
propargyl: C#CCCC(=O)OC(C=C)C=O, C#CC[CH]C(=O)OC(C=C)C=O + [H], 95.2
2-hydroxyethyl: C=CC(C=O)OC(=O)CCCO, C=CC(C=O)OC(=O)[CH]CCO + [H], 94.5

vinyl: C=CCCCOO, [CH2]C=C + [CH2]COO, 75.4
amino: NCCCOO, [CH2]N + [CH2]COO, 86.7
phenyl: OOCCCc1ccccc1, [CH2]COO + [CH2]c1ccccc1, 79.1
isopropyl: CC(C)CCCOO, [CH2]C(C)C + [CH2]COO, 89.3
dimethylamino: CN(C)CCCOO, [CH2]N(C)C + [CH2]COO, 86.1
aminomethyl: NCCCCOO, [CH2]CN + [CH2]COO, 90.0
methoxy: COCCCOO, [CH2]OC + [CH2]COO, 89.8
H: CCCOO, [CH3] + [CH2]COO, 90.4